Vibrations of OB(O)[C@@H](O)[C@H](O)CC1CC1, C6H13BO4 (calculated, gas phase, harmonic):

Harmonic vibrations (cm^-1): 43, 54, 81, 103, 130, 169, 253, 292, 299, 322, 349, 378, 394, 464, 480, 534, 538, 584, 659, 701, 788, 814, 830, 842, 879, 939, 966, 1018, 1034, 1052, 1060, 1080, 1082, 1091, 1120, 1144, 1155, 1208, 1212, 1227, 1252, 1277, 1312, 1334, 1346, 1383, 1420, 1444, 1451, 1462, 1474, 1484, 1519, 2981, 2996, 3036, 3101, 3139, 3146, 3150, 3227, 3242, 3784, 3805, 3830, 3850
Zero-point energy: 127.0 kcal/mol
Entropy at 298.15 K (vibrations below 60 cm^-1 counted as 60): 454.0 J/(mol K)
Rotational constants (GHz): 1.989, 0.582, 0.471